**Electron affinities of radicals, calculated (isolated molecules, 298.15 K, ±0.8 kcal/mol)**

radical: anion; electron affinity (kcal/mol)
N=C([S])CC(N)=O: N=C([S-])CC(N)=O; 75.5
N=C(S)[CH]C(N)=O: N=C(S)[CH-]C(N)=O; 57.2
COc1cccc([N]CC(F)(F)F)c1: COc1cccc([N-]CC(F)(F)F)c1; 49.1
[CH2]C(=O)N(C(=O)CC(=O)O)c1ccc2[nH]cnc2c1C(F)(F)F: [CH2-]C(=O)N(C(=O)CC(=O)O)c1ccc2[nH]cnc2c1C(F)(F)F; 72.1
CC(=O)N(C(=O)[CH]C(=O)O)c1ccc2[nH]cnc2c1C(F)(F)F: CC(=O)N(C(=O)[CH-]C(=O)O)c1ccc2[nH]cnc2c1C(F)(F)F; 76.4
CC(=O)N(C(=O)CC([O])=O)c1ccc2[nH]cnc2c1C(F)(F)F: CC(=O)N(C(=O)CC(=O)[O-])c1ccc2[nH]cnc2c1C(F)(F)F; 95.1
CC(=O)N(C(=O)CC(=O)O)c1ccc2c(c1C(F)(F)F)N=C[N]2: CC(=O)N(C(=O)CC(=O)O)c1ccc2[n-]cnc2c1C(F)(F)F; 94.6